**Conformers, calculated (gas phase, atoms numbered as in the SMILES, hydrogens last, from a machine-learned potential, ±0.1 kcal/mol)**

CC(=O)Nc1cnc(SC[C@H](CCO)[P@@](C)C2(C)CCCC2)nn1

conformer,shape,energy above the lowest (kcal/mol)
1,C1-C2-N4-C5 -178°; C2-N4-C5-C6 -2°; N7-C8-S9-C10 -177°; C8-S9-C10-C11 101°; S9-C10-C11-C12 -69°,0.00
2,C1-C2-N4-C5 -179°; C2-N4-C5-C6 4°; N7-C8-S9-C10 165°; C8-S9-C10-C11 -68°; S9-C10-C11-C12 -53°,0.12
3,C1-C2-N4-C5 179°; C2-N4-C5-C6 -2°; N7-C8-S9-C10 179°; C8-S9-C10-C11 -73°; S9-C10-C11-C12 -81°,4.40
4,C1-C2-N4-C5 179°; C2-N4-C5-C6 0°; N7-C8-S9-C10 -174°; C8-S9-C10-C11 93°; S9-C10-C11-C12 -69°,4.51
5,C1-C2-N4-C5 176°; C2-N4-C5-C6 1°; N7-C8-S9-C10 -174°; C8-S9-C10-C11 97°; S9-C10-C11-C12 -63°,5.60

CC(=O)Nc1cnc2c([C@](O)(S)c3nnon3)cccc2c1

conformer,shape,energy above the lowest (kcal/mol)
1,C1-C2-N4-C5 -177°; C2-N4-C5-C6 177°; C8-C9-C10-O11 -47°; C9-C10-O11-H28 52°; C9-C10-S12-H29 -179°; hydrogen bond O11-H···N7 1.87 Å,0.00
2,C1-C2-N4-C5 178°; C2-N4-C5-C6 -179°; C8-C9-C10-O11 43°; C9-C10-O11-H28 -48°; C9-C10-S12-H29 56°; hydrogen bond O11-H···N7 1.85 Å,0.55
3,C1-C2-N4-C5 -177°; C2-N4-C5-C6 178°; C8-C9-C10-O11 -51°; C9-C10-O11-H28 54°; C9-C10-S12-H29 -73°; hydrogen bond O11-H···N7 1.89 Å,1.06
4,C1-C2-N4-C5 176°; C2-N4-C5-C6 180°; C8-C9-C10-O11 -54°; C9-C10-O11-H28 56°; C9-C10-S12-H29 76°; hydrogen bond O11-H···N7 1.94 Å,1.34
5,C1-C2-N4-C5 -178°; C2-N4-C5-C6 0°; C8-C9-C10-O11 -52°; C9-C10-O11-H28 58°; C9-C10-S12-H29 179°; hydrogen bond O11-H···N7 1.94 Å,2.07